Bond dissociation enthalpies (calculated, gas phase, 298.15 K, some bonds left out, machine-learned potential, ±2 kJ/mol)

CC(C)n1cncn1:

bond	radicals formed	bond dissociation enthalpy (kJ/mol)
C-C	[CH3] + C[CH]n1cncn1	354.2
C-N	C[CH]C + C1=NC=N[N]1	407.0
C-H	[CH2]C(C)n1cncn1 + [H]	432.8
C-H	C[C](C)n1cncn1 + [H]	389.0
C-H	CC(C)n1[c]ncn1 + [H]	495.3
C-H	CC(C)n1cn[c]n1 + [H]	494.9

CC(C)n1ncnn1:

bond	radicals formed	bond dissociation enthalpy (kJ/mol)
C-C	[CH3] + C[CH]n1ncnn1	354.6
C-N	C[CH]C + C1=N[N]N=N1	433.3
C-H	[CH2]C(C)n1ncnn1 + [H]	433.9
C-H	C[C](C)n1ncnn1 + [H]	386.0
C-H	CC(C)n1n[c]nn1 + [H]	506.1

CC(C)n1nnc(CSc2ccncn2)n1:

bond	radicals formed	bond dissociation enthalpy (kJ/mol)
C-C	[CH3] + C[CH]n1nnc(CSc2ccncn2)n1	354.7
C-N	C[CH]C + c1cc(SCC2=N[N]N=N2)ncn1	416.6
C-C	CC(C)n1n[c]nn1 + [CH2]Sc1ccncn1	441.6
C-S	[CH2]c1nnn(C(C)C)n1 + [S]c1ccncn1	280.9
C-S	CC(C)n1nnc(C[S])n1 + [c]1ccncn1	357.9
C-H	[CH2]C(C)n1nnc(CSc2ccncn2)n1 + [H]	434.0
C-H	C[C](C)n1nnc(CSc2ccncn2)n1 + [H]	386.8
C-H	CC(C)n1nnc([CH]Sc2ccncn2)n1 + [H]	360.9
C-H	CC(C)n1nnc(CSc2[c]cncn2)n1 + [H]	479.2
C-H	CC(C)n1nnc(CSc2c[c]ncn2)n1 + [H]	448.8
C-H	CC(C)n1nnc(CSc2ccn[c]n2)n1 + [H]	455.0

CC(C)n1nnc(Cl)n1:

bond	radicals formed	bond dissociation enthalpy (kJ/mol)
C-C	[CH3] + C[CH]n1nnc(Cl)n1	354.5
C-N	C[CH]C + ClC1=N[N]N=N1	416.5
C-Cl	CC(C)n1n[c]nn1 + [Cl]	423.3
C-H	[CH2]C(C)n1nnc(Cl)n1 + [H]	433.5